**Bond dissociation enthalpy by substituent, calculated (isolated molecules, 298.15 K, ±0.5 kcal/mol)**

substituent,molecule,product,bond dissociation enthalpy (kcal/mol)
4-methoxyphenyl,COc1ccc(CC(=O)CC(O)C#N)cc1,COc1ccc(CC(=O)C[C](O)C#N)cc1 + [H],85.5
methylthio,CSCC(=O)CC(O)C#N,CSCC(=O)C[C](O)C#N + [H],85.6
H,CC(=O)CC(O)C#N,CC(=O)C[C](O)C#N + [H],85.6
propargyl,C#CCCC(=O)CC(O)C#N,C#CCCC(=O)C[C](O)C#N + [H],86.0
methoxy,COCC(=O)CC(O)C#N,COCC(=O)C[C](O)C#N + [H],86.1
bromo,N#CC(O)CC(=O)CBr,N#C[C](O)CC(=O)CBr + [H],86.3
chloro,N#CC(O)CC(=O)CCl,N#C[C](O)CC(=O)CCl + [H],86.5

substituent,molecule,product,bond dissociation enthalpy (kcal/mol)
aminomethyl,NCc1ccc(F)cn1,NCc1c[c]c(F)cn1 + [H],114.2
dimethylamino,CN(C)c1ccc(F)cn1,CN(C)c1c[c]c(F)cn1 + [H],114.2
tert-butyl,CC(C)(C)c1ccc(F)cn1,CC(C)(C)c1c[c]c(F)cn1 + [H],114.3
isopropyl,CC(C)c1ccc(F)cn1,CC(C)c1c[c]c(F)cn1 + [H],114.4
ethyl,CCc1ccc(F)cn1,CCc1c[c]c(F)cn1 + [H],114.4
cyclopropyl,Fc1ccc(C2CC2)nc1,Fc1[c]cc(C2CC2)nc1 + [H],114.5
benzyl,Fc1ccc(Cc2ccccc2)nc1,Fc1[c]cc(Cc2ccccc2)nc1 + [H],114.5
amino,Nc1ccc(F)cn1,Nc1c[c]c(F)cn1 + [H],114.6
phenyl,Fc1ccc(-c2ccccc2)nc1,Fc1[c]cc(-c2ccccc2)nc1 + [H],114.6
H,Fc1cccnc1,Fc1[c]ccnc1 + [H],114.6
vinyl,C=Cc1ccc(F)cn1,C=Cc1c[c]c(F)cn1 + [H],114.7
methylthio,CSc1ccc(F)cn1,CSc1c[c]c(F)cn1 + [H],114.7
acetyl,CC(=O)c1ccc(F)cn1,CC(=O)c1c[c]c(F)cn1 + [H],114.7
methoxy,COc1ccc(F)cn1,COc1c[c]c(F)cn1 + [H],114.8
mercapto,Fc1ccc(S)nc1,Fc1[c]cc(S)nc1 + [H],114.8
hydroxymethyl,OCc1ccc(F)cn1,OCc1c[c]c(F)cn1 + [H],114.9
acetamido,CC(=O)Nc1ccc(F)cn1,CC(=O)Nc1c[c]c(F)cn1 + [H],114.9
carbamoyl,NC(=O)c1ccc(F)cn1,NC(=O)c1c[c]c(F)cn1 + [H],114.9
formyl,O=Cc1ccc(F)cn1,O=Cc1c[c]c(F)cn1 + [H],114.9
ethynyl,C#Cc1ccc(F)cn1,C#Cc1c[c]c(F)cn1 + [H],115.0
methoxycarbonyl,COC(=O)c1ccc(F)cn1,COC(=O)c1c[c]c(F)cn1 + [H],115.0
hydroxy,Oc1ccc(F)cn1,Oc1c[c]c(F)cn1 + [H],115.0
bromo,Fc1ccc(Br)nc1,Fc1[c]cc(Br)nc1 + [H],115.1
chloro,Fc1ccc(Cl)nc1,Fc1[c]cc(Cl)nc1 + [H],115.2
methylsulfonyl,CS(=O)(=O)c1ccc(F)cn1,CS(=O)(=O)c1c[c]c(F)cn1 + [H],115.2
acetoxy,CC(=O)Oc1ccc(F)cn1,CC(=O)Oc1c[c]c(F)cn1 + [H],115.3
carboxy,O=C(O)c1ccc(F)cn1,O=C(O)c1c[c]c(F)cn1 + [H],115.4
fluoro,Fc1ccc(F)nc1,Fc1[c]cc(F)nc1 + [H],115.5
trifluoromethyl,Fc1ccc(C(F)(F)F)nc1,Fc1[c]cc(C(F)(F)F)nc1 + [H],115.5
cyano,N#Cc1ccc(F)cn1,N#Cc1c[c]c(F)cn1 + [H],115.6
nitro,O=[N+]([O-])c1ccc(F)cn1,O=[N+]([O-])c1c[c]c(F)cn1 + [H],115.8